**Computed conformers (isolated molecules, atoms numbered as in the SMILES, hydrogens last, ±0.1 kcal/mol)**

CC#C/C=N\C(=O)Cc1cccs1

conformer	shape	relative energy (kcal/mol)
1	C4-N5-C6-O7 -82°; N5-C6-C8-C9 -76°; C6-C8-C9-C10 93°	0.00
2	C4-N5-C6-O7 82°; N5-C6-C8-C9 81°; C6-C8-C9-C10 80°	0.25
3	C4-N5-C6-O7 80°; N5-C6-C8-C9 80°; C6-C8-C9-C10 82°	0.25
4	C4-N5-C6-O7 -94°; N5-C6-C8-C9 -162°; C6-C8-C9-C10 -86°	1.46

CC#CCC(=O)/N=C/C=O

conformer	shape	relative energy (kcal/mol)
1	C3-C4-C5-O6 -125°; C4-C5-N7-C8 -98°; N7-C8-C9-O10 -176°	0.00
2	C3-C4-C5-O6 123°; C4-C5-N7-C8 101°; N7-C8-C9-O10 179°	0.03
3	C3-C4-C5-O6 -124°; C4-C5-N7-C8 -99°; N7-C8-C9-O10 -178°	0.05
4	C3-C4-C5-O6 -10°; C4-C5-N7-C8 -129°; N7-C8-C9-O10 -178°	1.21
5	C3-C4-C5-O6 0°; C4-C5-N7-C8 180°; N7-C8-C9-O10 180°	2.47

CC#CCC(=O)/N=C\C=O

conformer	shape	relative energy (kcal/mol)
1	C3-C4-C5-O6 124°; C4-C5-N7-C8 93°; N7-C8-C9-O10 -169°	0.00
2	C3-C4-C5-O6 -124°; C4-C5-N7-C8 -95°; N7-C8-C9-O10 171°	0.30
3	C3-C4-C5-O6 169°; C4-C5-N7-C8 96°; N7-C8-C9-O10 -9°	2.94

CC#CCC(=O)/N=C\CN

conformer	shape	relative energy (kcal/mol)
1	C3-C4-C5-O6 123°; C4-C5-N7-C8 104°; N7-C8-C9-N10 -133°; C8-C9-N10-H19 -167°	0.00
2	C3-C4-C5-O6 135°; C4-C5-N7-C8 103°; N7-C8-C9-N10 -128°; C8-C9-N10-H19 -165°	0.08
3	C3-C4-C5-O6 -115°; C4-C5-N7-C8 -105°; N7-C8-C9-N10 129°; C8-C9-N10-H19 169°	0.26
4	C3-C4-C5-O6 119°; C4-C5-N7-C8 113°; N7-C8-C9-N10 101°; C8-C9-N10-H19 170°	0.47
5	C3-C4-C5-O6 118°; C4-C5-N7-C8 113°; N7-C8-C9-N10 89°; C8-C9-N10-H19 -57°	0.52

CC#CCC(=O)/N=C\COC

conformer	shape	relative energy (kcal/mol)
1	C3-C4-C5-O6 -124°; C4-C5-N7-C8 -103°; N7-C8-C9-O10 141°; C8-C9-O10-C11 -180°	0.00
2	C3-C4-C5-O6 127°; C4-C5-N7-C8 114°; N7-C8-C9-O10 -155°; C8-C9-O10-C11 74°	0.32
3	C3-C4-C5-O6 -121°; C4-C5-N7-C8 -102°; N7-C8-C9-O10 -128°; C8-C9-O10-C11 74°	0.52
4	C3-C4-C5-O6 24°; C4-C5-N7-C8 111°; N7-C8-C9-O10 -30°; C8-C9-O10-C11 136°	0.70

CC#CCC(=O)/N=C\c1ccc(C#N)cc1

conformer	shape	relative energy (kcal/mol)
1	C3-C4-C5-O6 121°; C4-C5-N7-C8 97°; N7-C8-C9-C10 -157°	0.00
2	C3-C4-C5-O6 -124°; C4-C5-N7-C8 -97°; N7-C8-C9-C10 -24°	0.03